# Isomers of C10H23N3O2S, computed (gas phase, 298.15 K, machine-learned potential, ±1.1 kJ/mol)

isomer: ΔH relative to the lowest isomer listed (kJ/mol)
C[C@H]1C[C@H](N(C)C)N[C@H](S(C)(=O)=O)[C@@H]1CN: 21
C[C@H]1C[C@H](N(C)C)N[C@@H](S(C)(=O)=O)[C@H]1CN: 19
C[C@H]1C[C@H](N(C)C)N[C@H](S(C)(=O)=O)[C@H]1CN: 11
C[C@H]1C[C@H](N(C)C)N[C@@H](S(C)(=O)=O)[C@@H]1CN: 0